Calculated forces (±0.009 eV/Å), one bond to hydrogen stretched or pressed. Atoms in the order of the SMILES, hydrogens last

| molecule | bond | relaxed length (Å) | length (Å) | force on H, away from its neighbour (eV/Å) | energy above the relaxed shape (eV) |
| --- | --- | --- | --- | --- | --- |
| NC(=O)[C@H]1C[C@@H]1/C=C\B(O)O | N1–H13 | 1.002 | 1.302 | -5.844 | 1.191 |
| C=C[C@H]1C[C@H]1/C=C/CN | C2–H12 | 1.085 | 1.411 | -4.668 | 1.026 |
| O=CCCC(=O)[SiH3] | C3–H9 | 1.094 | 1.422 | -4.371 | 0.974 |
| O=C(CC(O)O)CC1CC1 | C9–H19 | 1.078 | 1.186 | -2.765 | 0.163 |